## Calculated conformers (isolated molecules, atoms numbered as in the SMILES, hydrogens last, from a machine-learned potential, ±0.1 kcal/mol)

### C=CCCOC(=O)OCN(C)C

conformer: shape, relative energy (kcal/mol)
- 1: C1-C2-C3-C4 -120°; C2-C3-C4-O5 65°; C3-C4-O5-C6 -99°; C4-O5-C6-O7 -3°; O5-C6-O8-C9 -180°, 0.00
- 2: C1-C2-C3-C4 -115°; C2-C3-C4-O5 -178°; C3-C4-O5-C6 83°; C4-O5-C6-O7 1°; O5-C6-O8-C9 -179°, 0.79
- 3: C1-C2-C3-C4 121°; C2-C3-C4-O5 -59°; C3-C4-O5-C6 -79°; C4-O5-C6-O7 -2°; O5-C6-O8-C9 180°, 1.00
- 4: C1-C2-C3-C4 -1°; C2-C3-C4-O5 -179°; C3-C4-O5-C6 177°; C4-O5-C6-O7 0°; O5-C6-O8-C9 176°, 1.07
- 5: C1-C2-C3-C4 121°; C2-C3-C4-O5 -58°; C3-C4-O5-C6 -79°; C4-O5-C6-O7 -2°; O5-C6-O8-C9 177°, 1.45

### C=C(C)COCOC[C@H]1CO1

- 1: C1-C2-C4-O5 0°; C2-C4-O5-C6 -171°; C4-O5-C6-O7 65°; O5-C6-O7-C8 65°; C6-O7-C8-C9 -88°, 0.00
- 2: C1-C2-C4-O5 -119°; C2-C4-O5-C6 72°; C4-O5-C6-O7 68°; O5-C6-O7-C8 66°; C6-O7-C8-C9 176°, 0.07
- 3: C1-C2-C4-O5 -126°; C2-C4-O5-C6 -168°; C4-O5-C6-O7 68°; O5-C6-O7-C8 68°; C6-O7-C8-C9 82°, 0.21
- 4: C1-C2-C4-O5 7°; C2-C4-O5-C6 85°; C4-O5-C6-O7 71°; O5-C6-O7-C8 70°; C6-O7-C8-C9 83°, 0.31
- 5: C1-C2-C4-O5 -121°; C2-C4-O5-C6 106°; C4-O5-C6-O7 -60°; O5-C6-O7-C8 -68°; C6-O7-C8-C9 -96°, 0.83

### C=C[C@H](O)N/C=C/N(C)C

- 1: C1-C2-C3-O4 1°; C2-C3-O4-H15 -169°; C2-C3-N5-C6 -176°; C3-N5-C6-C7 -122°; C6-C7-N8-C9 -143°, 0.00
- 2: C1-C2-C3-O4 2°; C2-C3-O4-H15 -166°; C2-C3-N5-C6 -177°; C3-N5-C6-C7 19°; C6-C7-N8-C9 138°, 0.75
- 3: C1-C2-C3-O4 -115°; C2-C3-O4-H15 -82°; C2-C3-N5-C6 -161°; C3-N5-C6-C7 -17°; C6-C7-N8-C9 137°, 1.73
- 4: C1-C2-C3-O4 -119°; C2-C3-O4-H15 -83°; C2-C3-N5-C6 -158°; C3-N5-C6-C7 -25°; C6-C7-N8-C9 -140°, 1.87
- 5: C1-C2-C3-O4 114°; C2-C3-O4-H15 -45°; C2-C3-N5-C6 -86°; C3-N5-C6-C7 25°; C6-C7-N8-C9 139°, 2.60

### C=C[C@H](O)N/C=C\N(C)C

- 1: C1-C2-C3-O4 -2°; C2-C3-O4-H15 164°; C2-C3-N5-C6 180°; C3-N5-C6-C7 8°; C6-C7-N8-C9 -139°, 0.00
- 2: C1-C2-C3-O4 -129°; C2-C3-O4-H15 166°; C2-C3-N5-C6 175°; C3-N5-C6-C7 9°; C6-C7-N8-C9 -141°, 1.35
- 3: C1-C2-C3-O4 0°; C2-C3-O4-H15 -173°; C2-C3-N5-C6 -169°; C3-N5-C6-C7 -147°; C6-C7-N8-C9 -82°, 1.64
- 4: C1-C2-C3-O4 -114°; C2-C3-O4-H15 -68°; C2-C3-N5-C6 -56°; C3-N5-C6-C7 -147°; C6-C7-N8-C9 -83°, 3.34
- 5: C1-C2-C3-O4 -123°; C2-C3-O4-H15 -172°; C2-C3-N5-C6 68°; C3-N5-C6-C7 156°; C6-C7-N8-C9 -150°, 4.44

### C[C@]12CCN[C@H]([N+](=O)[O-])[C@@H]1CC[C@H](Br)C2

- 1: N5-C6-N7-O8 160°, 0.00
- 2: N5-C6-N7-O8 -37°, 3.85
- 3: N5-C6-N7-O8 -23°, 4.24

### C[C@]12CCN[C@@H]([N+](=O)[O-])[C@H]1CC[C@H](Br)C2

- 1: N5-C6-N7-O8 168°; C1 on C2 axial; C15 on C2 equatorial; N7 on C6 equatorial; C11 on C10 axial; C1 on C2 equatorial; C3 on C2 axial; C6 on C10 equatorial; Br14 on C13 equatorial, 0.00
- 2: N5-C6-N7-O8 -158°; C1 on C2 axial; C15 on C2 equatorial; N7 on C6 equatorial; C11 on C10 axial; C1 on C2 equatorial; C3 on C2 axial; C6 on C10 equatorial; Br14 on C13 equatorial, 0.34
- 3: N5-C6-N7-O8 26°, 6.75
- 4: N5-C6-N7-O8 168°, 6.91